# Reaction enthalpies from bond strengths, calculated (isolated molecules, 298.15 K, bond dissociation enthalpies in kcal/mol, from a machine-learned potential, ±0.6 kcal/mol)

CC(C)c1cc2ccc(O)cc2o1 + hydrogen ([H][H]) → methane (C) + CCc1cc2ccc(O)cc2o1; broken C-C in CC(C)c1cc2ccc(O)cc2o1 72.9, H-H in hydrogen ([H][H]) 104.1; formed C-H in methane (C) 104.7, C-H in CCc1cc2ccc(O)cc2o1 83.6; ΔH 177.0 - 188.3 = -11.3 kcal/mol